Vibrations (computed, gas phase, harmonic)

FCC1C=COC=C1, C6H7FO:

Vibrational wavenumbers, cm⁻¹: 68, 117, 203, 322, 373, 467, 553, 613, 648, 762, 779, 852, 922, 948, 955, 984, 1029, 1058, 1071, 1126, 1134, 1239, 1262, 1300, 1316, 1366, 1403, 1423, 1449, 1516, 1679, 1741, 3008, 3051, 3114, 3193, 3208, 3235, 3240
Zero-point energy: 3.269 eV
Entropy at 298.15 K (vibrations below 60 cm^-1 counted as 60): 350.6 J/(mol K)
Rotational constants (GHz): 4.647, 1.432, 1.169

FC(F)(F)/C=C/C=C/c1ccccc1, C11H9F3:

Vibrational wavenumbers, cm⁻¹: 16, 45, 55, 60, 155, 164, 192, 240, 311, 322, 407, 420, 445, 479, 511, 562, 582, 627, 633, 696, 699, 759, 827, 847, 852, 887, 888, 930, 966, 987, 1005, 1017, 1020, 1050, 1101, 1133, 1171, 1174, 1193, 1202, 1242, 1262, 1307, 1322, 1331, 1337, 1360, 1384, 1485, 1533, 1626, 1649, 1674, 1710, 3144, 3166, 3176, 3180, 3185, 3194, 3197, 3202, 3211
Zero-point energy: 4.681 eV
Entropy at 298.15 K (vibrations below 60 cm^-1 counted as 60): 471.0 J/(mol K)
Rotational constants (GHz): 2.649, 0.192, 0.185

c1nnc(CC[C@]23CCCCS[C@H]2CCS3)o1, C12H18N2OS2:

Vibrational wavenumbers, cm⁻¹: 36, 59, 74, 95, 123, 136, 175, 201, 217, 236, 244, 289, 325, 334, 362, 373, 387, 402, 461, 482, 519, 568, 627, 652, 666, 673, 708, 720, 745, 798, 833, 848, 853, 890, 905, 923, 947, 956, 966, 977, 989, 1006, 1009, 1034, 1044, 1063, 1079, 1095, 1124, 1137, 1143, 1154, 1183, 1203, 1225, 1235, 1252, 1267, 1278, 1283, 1294, 1317, 1331, 1338, 1346, 1361, 1381, 1388, 1399, 1404, 1406, 1470, 1475, 1480, 1484, 1487, 1496, 1497, 1509, 1561, 1625, 3015, 3016, 3020, 3024, 3043, 3053, 3054, 3064, 3066, 3067, 3074, 3077, 3085, 3104, 3116, 3129, 3134, 3298
Zero-point energy: 8.002 eV
Entropy at 298.15 K (vibrations below 60 cm^-1 counted as 60): 520.8 J/(mol K)
Rotational constants (GHz): 0.803, 0.257, 0.245

c1nnc(CC[C@]23CCCCS[C@@H]2CCS3)o1, C12H18N2OS2:

Vibrational wavenumbers, cm⁻¹: 55, 66, 81, 103, 109, 142, 155, 190, 215, 232, 244, 289, 321, 326, 340, 363, 378, 419, 461, 481, 508, 577, 628, 653, 666, 674, 705, 719, 761, 814, 826, 850, 851, 880, 900, 922, 946, 963, 968, 985, 991, 997, 1011, 1024, 1038, 1064, 1080, 1110, 1123, 1132, 1140, 1159, 1173, 1220, 1224, 1242, 1250, 1264, 1275, 1285, 1297, 1320, 1331, 1339, 1347, 1364, 1379, 1384, 1386, 1399, 1411, 1473, 1483, 1484, 1490, 1493, 1494, 1503, 1513, 1562, 1627, 3025, 3030, 3031, 3035, 3038, 3040, 3053, 3065, 3067, 3071, 3073, 3080, 3088, 3095, 3121, 3133, 3141, 3299
Zero-point energy: 8.005 eV
Entropy at 298.15 K (vibrations below 60 cm^-1 counted as 60): 520.8 J/(mol K)
Rotational constants (GHz): 0.771, 0.278, 0.273